# Computed bond strengths (isolated molecules, 298.15 K, some bonds left out, ±2 kJ/mol)

## Oc1cc(Br)no1

bond,radicals formed,bond dissociation enthalpy (kJ/mol)
O-H,[O]c1cc(Br)no1 + hydrogen atom ([H]),332
C-Br,Oc1c[c]no1 + bromine atom ([Br]),346
C-O,hydroxyl radical ([OH]) + Brc1c[c]on1,498
C-H,Oc1[c]c(Br)no1 + hydrogen atom ([H]),519

## COCC#CCS(C)(=O)=O

bond,radicals formed,bond dissociation enthalpy (kJ/mol)
C-S,[CH2]C#CCOC + C[S](=O)=O,250
C-O,methoxy radical (C[O]) + [CH2]C#CCS(C)(=O)=O,305
C-S,COCC#CC[S](=O)=O + methyl radical ([CH3]),307
C-H,CO[CH]C#CCS(C)(=O)=O + hydrogen atom ([H]),349
C-O,methyl radical ([CH3]) + CS(=O)(=O)CC#CC[O],358
C-H,COCC#C[CH]S(C)(=O)=O + hydrogen atom ([H]),379
C-H,[CH2]OCC#CCS(C)(=O)=O + hydrogen atom ([H]),407
C-H,[CH2]S(=O)(=O)CC#CCOC + hydrogen atom ([H]),438
C-C,[CH2]OC + [C]#CCS(C)(=O)=O,508
C-C,[C]#CCOC + [CH2]S(C)(=O)=O,529

## O=C(O)CCOc1ccncn1

bond,radicals formed,bond dissociation enthalpy (kJ/mol)
C-O,[CH2]CC(=O)O + [O]c1ccncn1,345
C-C,[CH2]C(=O)O + [CH2]Oc1ccncn1,357
C-C,O=[C]O + [CH2]COc1ccncn1,391
C-H,O=C(O)[CH]COc1ccncn1 + hydrogen atom ([H]),402
C-H,O=C(O)C[CH]Oc1ccncn1 + hydrogen atom ([H]),412
C-O,[O]CCC(=O)O + [c]1ccncn1,443
C-H,O=C(O)CCOc1c[c]ncn1 + hydrogen atom ([H]),452
C-H,O=C(O)CCOc1ccn[c]n1 + hydrogen atom ([H]),455
C-O,O=[C]CCOc1ccncn1 + hydroxyl radical ([OH]),460
O-H,[O]C(=O)CCOc1ccncn1 + hydrogen atom ([H]),461
C-H,O=C(O)CCOc1[c]cncn1 + hydrogen atom ([H]),484

## Brc1ccncc1-c1ccccc1

bond,radicals formed,bond dissociation enthalpy (kJ/mol)
C-Br,bromine atom ([Br]) + [c]1ccncc1-c1ccccc1,331
C-H,Brc1c[c]ncc1-c1ccccc1 + hydrogen atom ([H]),450
C-H,Brc1ccn[c]c1-c1ccccc1 + hydrogen atom ([H]),451
C-H,Brc1ccncc1-c1c[c]ccc1 + hydrogen atom ([H]),472
C-H,Brc1ccncc1-c1cc[c]cc1 + hydrogen atom ([H]),473
C-H,Brc1ccncc1-c1[c]cccc1 + hydrogen atom ([H]),474
C-H,Brc1[c]cncc1-c1ccccc1 + hydrogen atom ([H]),478
C-C,Brc1[c]cncc1 + phenyl radical ([c]1ccccc1),493

## CS(=O)(=O)COC(=O)NCCl

bond,radicals formed,bond dissociation enthalpy (kJ/mol)
C-S,C[S](=O)=O + [CH2]OC(=O)NCCl,284
C-S,methyl radical ([CH3]) + O=C(NCCl)OC[S](=O)=O,305
C-Cl,[CH2]NC(=O)OCS(C)(=O)=O + chlorine atom ([Cl]),330
C-O,[CH2]S(C)(=O)=O + [O]C(=O)NCCl,375
C-H,CS(=O)(=O)COC(=O)N[CH]Cl + hydrogen atom ([H]),404
C-N,CS(=O)(=O)COC([NH])=O + [CH2]Cl,405
C-H,CS(=O)(=O)[CH]OC(=O)NCCl + hydrogen atom ([H]),421
C-O,CS(=O)(=O)C[O] + O=[C]NCCl,424
C-N,CS(=O)(=O)CO[C]=O + [NH]CCl,434
C-H,[CH2]S(=O)(=O)COC(=O)NCCl + hydrogen atom ([H]),438
N-H,CS(=O)(=O)COC(=O)[N]CCl + hydrogen atom ([H]),467

## C#CCOC(=O)NCNC(C)=O

bond,radicals formed,bond dissociation enthalpy (kJ/mol)
C-O,C#C[CH2] + CC(=O)NCNC([O])=O,315
C-H,C#C[CH]OC(=O)NCNC(C)=O + hydrogen atom ([H]),365
C-C,C#CCOC(=O)NCN[C]=O + methyl radical ([CH3]),375
C-N,C#CCOC(=O)N[CH2] + CC([NH])=O,393
C-N,C#CCOC([NH])=O + [CH2]NC(C)=O,396
C-H,C#CCOC(=O)N[CH]NC(C)=O + hydrogen atom ([H]),412
C-H,C#CCOC(=O)NCNC([CH2])=O + hydrogen atom ([H]),412
C-N,C#CCOC(=O)NC[NH] + acetyl radical (C[C]=O),415
C-O,C#CC[O] + CC(=O)NCN[C]=O,420
C-N,C#CCO[C]=O + CC(=O)NC[NH],438
N-H,C#CCOC(=O)NC[N]C(C)=O + hydrogen atom ([H]),462
N-H,C#CCOC(=O)[N]CNC(C)=O + hydrogen atom ([H]),467
C-C,[C]#C + [CH2]OC(=O)NCNC(C)=O,506
C-H,[C]#CCOC(=O)NCNC(C)=O + hydrogen atom ([H]),558

## COC(=O)c1nc(OC2CSSC2(N)NC(C)=O)n(C#N)n1

bond,radicals formed,bond dissociation enthalpy (kJ/mol)
C-O,COC(=O)c1nc([O])n(C#N)n1 + CC(=O)NC1(N)[CH]CSS1,287
C-N,COC(=O)c1nc(OC2CSS[C]2NC(C)=O)n(C#N)n1 + amino radical ([NH2]),306
C-N,COC(=O)c1nc(OC2CSS[C]2N)n(C#N)n1 + CC([NH])=O,349
C-H,COC(=O)c1nc(OC2[CH]SSC2(N)NC(C)=O)n(C#N)n1 + hydrogen atom ([H]),371
C-O,methyl radical ([CH3]) + CC(=O)NC1(N)SSCC1Oc1nc(C([O])=O)nn1C#N,377
C-C,COC(=O)c1nc(OC2CSSC2(N)N[C]=O)n(C#N)n1 + methyl radical ([CH3]),378
C-N,COC(=O)c1nc(OC2CSSC2([NH])N)n(C#N)n1 + acetyl radical (C[C]=O),389
C-H,[CH2]C(=O)NC1(N)SSCC1Oc1nc(C(=O)OC)nn1C#N + hydrogen atom ([H]),412
N-H,COC(=O)c1nc(OC2CSSC2([NH])NC(C)=O)n(C#N)n1 + hydrogen atom ([H]),418
C-H,[CH2]OC(=O)c1nc(OC2CSSC2(N)NC(C)=O)n(C#N)n1 + hydrogen atom ([H]),418
C-H,COC(=O)c1nc(O[C]2CSSC2(N)NC(C)=O)n(C#N)n1 + hydrogen atom ([H]),419
C-O,methoxy radical (C[O]) + CC(=O)NC1(N)SSCC1Oc1nc([C]=O)nn1C#N,424
C-N,COC(=O)C1=N[N]C(OC2CSSC2(N)NC(C)=O)=N1 + [C]#N,424
C-C,CO[C]=O + CC(=O)NC1(N)SSCC1Oc1n[c]nn1C#N,454
C-O,COC(=O)c1n[c]n(C#N)n1 + CC(=O)NC1(N)SSCC1[O],462

## c1ccc(-c2ccc(C3CC3)cc2)cc1

bond,radicals formed,bond dissociation enthalpy (kJ/mol)
C-H,c1ccc(-c2ccc([C]3CC3)cc2)cc1 + hydrogen atom ([H]),406
C-H,[CH]1CC1c1ccc(-c2ccccc2)cc1 + hydrogen atom ([H]),452
C-H,[c]1cc(-c2ccccc2)ccc1C1CC1 + hydrogen atom ([H]),469
C-H,[c]1cc(C2CC2)ccc1-c1ccccc1 + hydrogen atom ([H]),470
C-H,[c]1ccccc1-c1ccc(C2CC2)cc1 + hydrogen atom ([H]),470
C-H,[c]1cccc(-c2ccc(C3CC3)cc2)c1 + hydrogen atom ([H]),471
C-C,[c]1ccc(-c2ccccc2)cc1 + [CH]1CC1,473
C-H,[c]1ccc(-c2ccc(C3CC3)cc2)cc1 + hydrogen atom ([H]),473
C-C,phenyl radical ([c]1ccccc1) + [c]1ccc(C2CC2)cc1,496